**Geometry (computed, gas phase, Å, at the energy minimum)**

32
C8H18O4SSi
H 0.30 1.84 2.85
H 3.55 1.91 -0.79
H 0.94 0.44 -1.17
C 3.08 2.48 0.01
S -2.19 -2.99 -0.71
O -1.66 0.07 -1.92
C -2.31 -3.07 -2.47
H 1.85 -0.71 2.15
H 2.95 -0.75 0.77
H -1.70 -2.28 -2.91
C 2.57 -0.12 1.58
C -2.70 -1.32 -0.32
H 0.49 3.30 1.87
H -2.83 -1.33 0.76
O -0.81 -3.11 -0.34
H -1.15 0.59 1.05
C -1.65 -0.33 -0.78
H 2.61 3.36 -0.43
C 0.46 0.98 -0.34
H -3.35 -2.97 -2.76
H -1.93 -4.05 -2.74
C 1.02 2.44 2.28
H 1.77 2.80 2.99
H 3.41 0.11 2.24
Si 1.81 1.45 0.91
O -3.17 -3.87 -0.15
H -0.21 -0.84 0.66
C -0.62 0.09 0.24
H -0.65 1.98 -1.58
H 3.87 2.81 0.69
O -0.09 2.21 -0.83
H -3.65 -1.14 -0.82
SMILES: C[Si](C)(C)[C@H](O)CC(=O)CS(C)(=O)=O